A distorted molecule, calculated forces (eV/Å, ±0.009) and positions (Å). Atoms in the order of the SMILES, hydrogens last

CC(C)/C=C/[N+](=O)[O-]

Energy above the relaxed shape: 0.244 eV

atom Fx Fy Fz x y z
C1 0.108 0.297 0.141 -1.636 -0.450 1.020
C2 0.461 0.583 -0.221 -0.699 0.443 0.207
C3 -3.556 -3.317 3.361 -0.246 1.731 0.965
C4 -0.022 -0.065 -0.025 0.521 -0.327 -0.183
C5 0.007 -0.010 -0.015 0.875 -0.560 -1.441
N6 -0.025 0.031 -0.010 2.078 -1.317 -1.753
O7 0.017 -0.011 0.009 2.767 -1.748 -0.841
O8 0.011 -0.011 0.003 2.315 -1.469 -2.946
H9 -0.016 -0.007 0.013 -2.530 0.103 1.305
H10 0.033 0.038 -0.033 -1.939 -1.328 0.453
H11 -0.002 -0.018 0.027 -1.143 -0.787 1.932
H12 -0.015 -0.066 -0.040 -1.215 0.762 -0.701
H13 0.860 -0.075 -0.430 -1.184 2.244 1.299
H14 -0.041 0.475 -0.818 0.226 1.386 1.922
H15 2.183 2.151 -1.951 0.356 2.331 0.438
H16 -0.006 0.004 -0.007 1.153 -0.718 0.607
H17 0.003 0.000 -0.004 0.353 -0.242 -2.328

Bond to hydrogen, length, relaxed length, force on H away from its neighbour:
C1–H9 1.089 1.089 0.013
C1–H10 1.088 1.088 -0.023
C1–H11 1.090 1.090 0.027
C2–H12 1.092 1.092 0.021
C3–H13 1.120 1.090 -0.883
C3–H14 1.121 1.091 -0.861
C3–H15 1.000 1.087 3.633
C4–H16 1.085 1.085 -0.010
C5–H17 1.077 1.077 0.002